Electron affinities of radicals, calculated (gas phase, 298.15 K, ±1.9 kJ/mol)

radical,anion,electron affinity (kJ/mol)
[O]CC=CON=O,O=NOC=CC[O-],224.5
O=C[CH]C=Cc1ccncc1,O=C[CH-]C=Cc1ccncc1,234.5
[O]CC=CC[N+](=O)[O-],O=[N+]([O-])CC=CC[O-],257.3
O=P(O)(O)C=CC[S],O=P(O)(O)C=CC[S-],300.3
[O]P(=O)(O)C=CCF,O=P([O-])(O)C=CCF,426.1
[O]P(=O)(O)C=CCS,O=P([O-])(O)C=CCS,431.8
[O]S(=O)(=O)OC=CCO,O=S(=O)([O-])OC=CCO,505.2